**Conformers (computed, gas phase, atoms numbered as in the SMILES, hydrogens last, ±0.4 kJ/mol)**

CO/C(Cc1ccc(C)cc1)=N/CCN

conformer,shape,energy above the lowest (kJ/mol)
1,C1-O2-C3-C4 177°; O2-C3-C4-C5 -98°; C3-C4-C5-C6 65°; C3-N12-C13-C14 166°; N12-C13-C14-N15 63°,0.0
2,C1-O2-C3-C4 178°; O2-C3-C4-C5 -99°; C3-C4-C5-C6 43°; C3-N12-C13-C14 -160°; N12-C13-C14-N15 -59°,0.4
3,C1-O2-C3-C4 178°; O2-C3-C4-C5 -103°; C3-C4-C5-C6 -137°; C3-N12-C13-C14 174°; N12-C13-C14-N15 63°,0.5
4,C1-O2-C3-C4 -178°; O2-C3-C4-C5 106°; C3-C4-C5-C6 -50°; C3-N12-C13-C14 -133°; N12-C13-C14-N15 63°,1.3
5,C1-O2-C3-C4 177°; O2-C3-C4-C5 -69°; C3-C4-C5-C6 -67°; C3-N12-C13-C14 176°; N12-C13-C14-N15 59°,3.9

C=C[C@H](O/C=C/[Si](C)(C)C)C1CC1

conformer,shape,energy above the lowest (kJ/mol)
1,C1-C2-C3-O4 137°; C2-C3-O4-C5 79°; C3-O4-C5-C6 0°; C5-C6-Si7-C8 128°; C2-C3-C11-C12 -159°,0.0
2,C1-C2-C3-O4 -143°; C2-C3-O4-C5 74°; C3-O4-C5-C6 0°; C5-C6-Si7-C8 119°; C2-C3-C11-C12 -41°,0.2
3,C1-C2-C3-O4 -123°; C2-C3-O4-C5 68°; C3-O4-C5-C6 180°; C5-C6-Si7-C8 -123°; C2-C3-C11-C12 155°,0.9
4,C1-C2-C3-O4 -126°; C2-C3-O4-C5 145°; C3-O4-C5-C6 8°; C5-C6-Si7-C8 118°; C2-C3-C11-C12 146°,2.1
5,C1-C2-C3-O4 -126°; C2-C3-O4-C5 144°; C3-O4-C5-C6 9°; C5-C6-Si7-C8 -59°; C2-C3-C11-C12 75°,7.8

Cc1ccc([Si](C)(C)CBr)c(S(C)(=O)=O)c1

conformer,shape,energy above the lowest (kJ/mol)
1,C4-C5-Si6-C7 -11°; C5-Si6-C9-Br10 52°; C5-C11-S12-C13 -93°,0.0
2,C4-C5-Si6-C7 -107°; C5-Si6-C9-Br10 -52°; C5-C11-S12-C13 93°,0.0
3,C4-C5-Si6-C7 -10°; C5-Si6-C9-Br10 -55°; C5-C11-S12-C13 -87°,4.1
4,C4-C5-Si6-C7 -128°; C5-Si6-C9-Br10 -175°; C5-C11-S12-C13 -87°,4.1
5,C4-C5-Si6-C7 -12°; C5-Si6-C9-Br10 173°; C5-C11-S12-C13 -90°,8.3